## Reaction energies, calculated (gas phase, 298.15 K, from a machine-learned potential, ±0.7 kcal/mol)

reaction	reaction enthalpy (kcal/mol)	Gibbs energy of reaction (kcal/mol)
O=C(O)CC=CC(=O)CO ⇌ CC=CC(=O)CO + O=C=O	-8.9	-19.8
O=C(O)CC=CC(=O)CO + CN ⇌ CN=C(C=CCC(=O)O)CO + O	-1.0	-0.1
O=C(O)CC=CC(=O)CO + ClCl ⇌ O=C(O)CC=CC(=O)C(O)Cl + Cl	-30.2	-29.5
O=C(O)CC=CC(=O)CO + BrBr ⇌ O=C(O)CC(Br)C(Br)C(=O)CO	-22.7	-11.3
O=C(O)CC=CC(=O)CO + CN ⇌ CNC(=O)CC=CC(=O)CO + O	-8.4	-7.3
O=C(O)CC=CC(=O)CO + C ⇌ CC=CCC(=O)O + O=CCO	10.5	7.8
O=C(O)CC=CC(=O)CO + C#N ⇌ N#CC(O)(C=CCC(=O)O)CO	-7.4	3.7
O=C(O)CC=CC(=O)CO + ClCl ⇌ O=C(C=CC(Cl)C(=O)O)CO + Cl	-23.0	-22.6
O=CCC(=O)C=CCC(F)(F)F + O ⇌ O=C(C=CCC(F)(F)F)CC(O)O	-10.1	2.1
O=CCC(=O)C=CCC(F)(F)F + [H][H] ⇌ O=CCC(=O)CCCC(F)(F)F	-29.4	-20.3
O=CCC(=O)C=CCC(F)(F)F + CN ⇌ CN=CCC(=O)C=CCC(F)(F)F + O	-6.3	-4.6
O=CCC(=O)C=CCC(F)(F)F + NO ⇌ O=CCC(C=CCC(F)(F)F)=NO + O	-13.2	-11.4
O=CCC(=O)C=CCC(F)(F)F + O ⇌ O=CCC(O)(O)C=CCC(F)(F)F	-6.5	5.6
O=CCC(=O)C=CCC(F)(F)F + C ⇌ CC=CCC(F)(F)F + O=CCC=O	10.0	6.9
O=CCC(=O)C=CCC(F)(F)F + Br ⇌ O=CCC(=O)C(Br)CCC(F)(F)F	-15.0	-3.4
O=CCC(=O)C=CCC(F)(F)F + CN ⇌ CN=C(C=CCC(F)(F)F)CC=O + O	-2.1	-0.9
O=CCC(=O)C=CCCc1ccccc1 + C#N ⇌ N#CC(O)(C=CCCc1ccccc1)CC=O	-9.3	2.5
O=CCC(=O)C=CCCc1ccccc1 + CO ⇌ COC(O)(C=CCCc1ccccc1)CC=O	-7.1	6.7
O=CCC(=O)C=CCCc1ccccc1 + ClCl ⇌ O=CCC(=O)C=CCCc1cccc(Cl)c1 + Cl	-28.9	-28.0
O=CCC(=O)C=CCCc1ccccc1 + O[N+](=O)[O-] ⇌ O=CCC(=O)C=CCCc1ccc([N+](=O)[O-])cc1 + O	-30.8	-29.1
O=CCC(=O)C=CCCc1ccccc1 + ClCl ⇌ O=CCC(=O)C=CC(Cl)Cc1ccccc1 + Cl	-29.8	-29.2
O=CCC(=O)C=CCCc1ccccc1 + C ⇌ CCC=O + O=CC=CCCc1ccccc1	7.3	4.5
O=CCC(=O)C=CCCc1ccccc1 + CN ⇌ CN=CCC(=O)C=CCCc1ccccc1 + O	-4.0	-3.3
O=CCC(=O)C=CCCc1ccccc1 + ClCl ⇌ O=CCC(=O)C=CCCc1ccccc1Cl + Cl	-28.8	-28.1